**Electron affinities of radicals, calculated (gas phase, 298.15 K, from a machine-learned potential, ±0.5 kcal/mol)**

radical: anion, electron affinity (kcal/mol)
- [C]#CC1CN(C)CCO1: [C-]#CC1CN(C)CCO1, 72.0